Deprotonation enthalpies of O=C(O)CC1CN1 (calculated, isolated molecules, 298.15 K, from a machine-learned potential, ±0.4 kcal/mol)

ion formed,atom,deprotonation enthalpy (kcal/mol)
O=C([O-])CC1CN1,O,338.9
O=C(O)[CH-]C1CN1,C,361.2